Geometry (computed, gas phase, Å, at the energy minimum)

38
C14H20N2OS
C 1.2220 1.2641 -2.3988
C -2.7985 -0.2128 -0.5975
C -0.4940 -1.2623 -1.4718
H -3.7325 0.2123 -0.2550
C 2.0679 0.1308 -2.9678
H 0.6661 -0.9659 2.9776
H 2.0024 -1.8521 -3.7534
H 0.2024 1.9719 -0.6578
C -0.3454 1.5054 3.5857
H 1.5345 -1.8660 -1.2274
H 2.8955 -0.0783 -2.2842
C 0.7699 -1.8673 -2.0087
C 1.3183 -1.1647 -3.2539
C 1.3131 1.3443 1.6827
O -1.2875 0.6325 4.2021
H 2.0873 1.1021 2.4147
H -0.3998 -1.1553 1.5779
C -0.5808 0.0783 -1.0407
C -2.7084 -1.5354 -0.9899
H 0.5656 1.5405 4.1939
C 0.5956 1.0220 -1.0210
H 2.5208 0.4868 -3.8949
H -0.8219 1.2433 1.5113
H -2.3495 -0.5236 2.8576
C -0.0453 0.9201 2.2069
H 0.4996 -0.9758 -3.9539
C -0.2214 -0.5698 2.4782
H -3.5678 -2.1911 -0.9560
H -1.4431 -1.4101 4.0979
H 0.4104 1.4997 -3.0936
H -0.7702 2.5083 3.5397
H 1.8462 2.1547 -2.3157
S 1.8812 0.5160 0.1766
N -1.5630 -2.0591 -1.4351
N -1.7359 0.5960 -0.6223
H 1.3439 2.4225 1.5162
C -1.4119 -0.5582 3.4210
H 0.5341 -2.9040 -2.2405
SMILES: c1cnc2c(n1)CCCC[C@@H]2SC[C@H]1CCOC1

19
C7H9N3
H -2.5225 0.0971 1.7961
N 1.8443 0.7639 0.6632
H -1.0848 -1.1541 -1.9583
C 0.6229 0.3183 0.4213
N -1.0035 -0.6006 -1.1218
C -1.9177 -0.8663 -0.0278
N 1.1632 -0.2639 -1.8450
H -0.2399 1.2492 2.1190
H 3.1163 0.1337 -2.3750
H 3.7312 1.0680 -0.1369
C 2.7350 0.7016 -0.3380
C -0.3934 0.3467 1.5296
H -1.6930 -1.8202 0.4650
H -2.0841 1.1980 0.4919
H -2.9248 -0.9301 -0.4348
C 2.3916 0.1883 -1.5738
C -1.8151 0.2627 0.9848
C 0.2788 -0.1926 -0.8547
H -0.2044 -0.4998 2.1951
SMILES: c1cnc2c(n1)CCCN2

25
C9H12N4
C -1.4164 0.0044 0.1336
H 3.5785 -0.0922 -0.7249
C -1.4098 -1.3967 -0.3956
H -1.2520 -1.3719 -1.4755
C 1.4482 -0.8250 -0.6702
C 0.6471 0.4027 -1.2300
H -1.1914 3.4857 1.5012
N -0.2964 2.1166 0.2342
H 2.6003 0.4706 0.6502
N -2.3498 0.3702 1.0066
C -0.3888 0.8866 -0.2556
C -0.2954 -2.2386 0.2695
H -2.3788 -1.8555 -0.2085
N 1.8998 1.1672 -1.2838
N 0.9690 -1.5446 0.4791
H -0.6410 -2.5822 1.2434
H 1.8016 2.0898 -0.8774
H 1.6837 -1.5310 -1.4660
H 0.8832 -0.9100 1.2631
H 0.1808 0.2589 -2.2091
C 2.5760 0.1820 -0.4049
H -3.0228 1.9313 2.1843
C -2.2648 1.6216 1.4780
H -0.1106 -3.1230 -0.3421
C -1.2505 2.4832 1.1001
SMILES: c1cnc2c(n1)CCN[C@@H]1CN[C@H]21

15
C6H6N2O
H 1.0986 2.1711 -0.4039
N -0.8899 0.3314 -1.3934
H 2.0043 0.7898 -1.0267
H -2.7350 -2.1859 -0.1280
C -1.8839 -0.5737 -1.2544
C 0.0109 0.2970 -0.4387
O 0.9615 -0.4887 1.4951
C 1.6815 0.7221 1.1416
C 1.2648 1.1031 -0.2896
H -2.6500 -0.5775 -2.0155
C -0.0618 -0.6109 0.6286
N -1.0031 -1.5064 0.7800
H 1.3934 1.4900 1.8581
C -1.9304 -1.4680 -0.2010
H 2.7391 0.5066 1.2479
SMILES: c1cnc2c(n1)CCO2

18
C7H8N2O
C -1.7676 -0.8228 1.0294
H 3.5992 0.8117 0.1028
N 1.7369 0.3457 0.8586
H -0.0329 -0.9014 2.3272
C 0.0206 0.2152 -0.7874
H -1.5573 -1.8221 0.6289
C 2.1247 0.6983 -1.4644
O -2.2664 0.0102 -0.0031
C -0.5112 -0.2158 1.6275
H 2.8114 0.9225 -2.2693
C -1.4248 -0.0269 -1.1340
H -2.5582 -0.9097 1.7697
N 0.8506 0.4884 -1.7929
H -1.7660 0.7463 -1.8180
C 2.5620 0.6344 -0.1475
H -1.5102 -0.9946 -1.6441
C 0.4597 0.1311 0.5373
H -0.7704 0.6895 2.1791
SMILES: c1cnc2c(n1)CCOC2

23
C11H10N2
C -0.3967 2.5701 -1.5842
C -0.5067 -3.4336 0.4472
C 0.3203 2.8422 -0.2497
C -0.4028 -0.7720 -0.1271
C 0.5207 1.4429 0.2778
N -1.2346 -1.5533 -0.8697
H -1.4100 0.7669 -2.1295
H 0.9435 -3.0775 1.9792
C -1.2720 -2.8342 -0.5787
H 1.9843 1.6124 1.8560
H 1.2437 3.4016 -0.3829
C 1.2773 -0.3921 1.6316
C 0.4216 -1.2670 0.9185
C 1.3252 0.9477 1.3134
N -1.0979 1.3032 -1.3356
H 1.8951 -0.7949 2.4227
H -0.3271 3.4081 0.4248
H -1.0968 3.3547 -1.8593
H -0.5952 -4.4949 0.6274
C 0.3381 -2.6524 1.1893
C -0.3355 0.6096 -0.4099
H -1.9372 -3.4446 -1.1774
H 0.3427 2.4571 -2.3841
SMILES: c1cnc2c3c(ccc2c1)CCN3